## Calculated bonds broken and formed (gas phase, 298.15 K, bond dissociation enthalpies in kcal/mol, ±0.5 kcal/mol)

C#CCNC(=O)OCF + BrBr → O=C(NCBr)OCF + C#CBr; broken C-C in C#CCNC(=O)OCF 116.4, Br-Br in BrBr 46.0; formed C-Br in O=C(NCBr)OCF 64.9, C-Br in C#CBr 95.3; ΔH 162.4 - 160.2 = 2.2 kcal/mol

CC(Br)C#N + O → CC(O)Br + C#N; broken C-C in CC(Br)C#N 113.8, O-H in O 118.6; formed C-O in CC(O)Br 96.7, C-H in C#N 126.3; ΔH 232.4 - 223.0 = 9.4 kcal/mol